**Geometry and vibrations (computed, isolated molecules, Å, at the energy minimum)**

**N#CC[C@@H](O)[C@@H](O)CC(F)(F)F, C6H8F3NO2**

20
C6H8F3NO2
N 3.131 -0.750 3.063
C 2.701 -0.702 1.990
C -0.070 -0.016 -0.493
H -2.079 -0.584 0.032
O 0.445 0.996 1.565
H 0.079 -1.037 1.380
C 2.064 -0.589 0.681
H 0.426 0.828 -0.984
F -2.112 -0.156 -2.570
H -1.664 1.098 0.414
C 0.590 -0.219 0.861
H 2.150 -1.530 0.143
C -1.549 0.301 -0.317
H 2.568 0.189 0.108
C -2.204 0.766 -1.587
H -0.313 -1.168 -2.048
F -3.502 1.014 -1.410
H 0.830 0.894 2.441
F -1.641 1.882 -2.061
O 0.150 -1.218 -1.209

Vibrational wavenumbers, cm⁻¹: 39, 51, 74, 99, 118, 154, 230, 264, 314, 344, 355, 361, 376, 404, 419, 482, 523, 544, 586, 594, 682, 849, 881, 897, 944, 1015, 1044, 1067, 1116, 1138, 1160, 1191, 1219, 1248, 1289, 1293, 1302, 1325, 1366, 1393, 1400, 1425, 1469, 1479, 1488, 2296, 3016, 3032, 3075, 3082, 3142, 3147, 3815, 3851
Zero-point energy: 386 kJ/mol
Entropy at 298.15 K (vibrations below 60 cm^-1 counted as 60): 462.6 J/(mol K)
Rotational constants (GHz): 2.408, 0.397, 0.369

**NCc1cccc2ccc(C3CC3)cc12, C14H15N**

30
C14H15N
H -3.738 0.750 1.352
C 1.911 -0.722 -3.509
N -2.487 2.194 0.370
C 0.328 -1.143 2.915
H 2.526 -1.652 1.457
C 1.751 -1.145 0.897
H 1.552 -0.828 -4.521
H 2.324 -1.620 -3.074
C -2.840 0.818 0.730
H -2.816 0.041 3.282
C 1.143 0.193 -2.588
H -1.017 -1.075 4.566
H 0.305 0.710 -3.034
H -3.286 2.663 -0.035
C 2.504 0.591 -3.101
C -1.878 -0.189 2.792
H 1.118 -1.640 3.463
C 0.941 -0.164 -1.164
H -3.049 0.277 -0.195
C -0.857 -0.831 3.526
C -1.715 0.146 1.469
H 2.548 1.381 -3.835
H 2.884 -1.093 -0.895
C -0.242 0.159 -0.541
C 1.947 -0.830 -0.421
C 0.538 -0.821 1.553
H -2.235 2.709 1.204
C -0.481 -0.162 0.818
H 3.318 0.581 -2.392
H -0.999 0.701 -1.090

Vibrational wavenumbers, cm⁻¹: 52, 76, 94, 130, 151, 185, 216, 236, 265, 304, 366, 395, 428, 440, 516, 522, 544, 550, 599, 682, 690, 723, 763, 793, 798, 831, 838, 853, 853, 881, 888, 924, 935, 952, 976, 986, 993, 1038, 1049, 1058, 1073, 1086, 1106, 1134, 1169, 1175, 1187, 1206, 1211, 1236, 1243, 1273, 1297, 1300, 1359, 1406, 1409, 1420, 1433, 1476, 1482, 1498, 1522, 1525, 1550, 1629, 1647, 1654, 1678, 3001, 3057, 3144, 3147, 3167, 3168, 3172, 3176, 3185, 3199, 3200, 3230, 3243, 3496, 3585
Zero-point energy: 671 kJ/mol
Entropy at 298.15 K (vibrations below 60 cm^-1 counted as 60): 466.5 J/(mol K)
Rotational constants (GHz): 1.052, 0.414, 0.311

**O=C[C@@H]1CCC[C@H](C(=O)O)C1, C8H12O3**

23
C8H12O3
H 0.817 -0.158 -1.479
C -0.184 -0.278 -1.057
C 0.029 1.808 0.348
C -0.893 1.904 -1.995
O -0.440 3.012 -2.149
H -1.802 0.941 -0.377
H -0.422 2.774 0.571
C -0.089 -1.131 0.201
H 0.854 -4.139 0.666
H -1.436 1.404 -2.819
O 0.999 -2.807 -1.159
H 1.030 2.016 -0.040
H 1.753 -0.297 0.931
C 0.727 -0.421 1.289
C -0.773 1.097 -0.730
H -0.784 -0.787 -1.812
H -1.093 -1.313 0.600
H -0.867 0.812 2.031
C 0.129 0.947 1.601
H 0.766 -1.041 2.184
O 0.440 -3.314 0.949
H 0.734 1.450 2.356
C 0.506 -2.479 -0.111

Vibrational wavenumbers, cm⁻¹: 34, 64, 121, 140, 162, 242, 265, 310, 334, 369, 427, 481, 523, 590, 637, 698, 735, 795, 836, 858, 898, 917, 940, 970, 994, 1064, 1073, 1090, 1127, 1138, 1181, 1186, 1227, 1270, 1288, 1302, 1306, 1335, 1342, 1366, 1378, 1384, 1405, 1424, 1429, 1488, 1492, 1497, 1510, 1778, 1812, 2908, 2982, 3020, 3024, 3034, 3042, 3044, 3086, 3091, 3100, 3103, 3770
Zero-point energy: 511 kJ/mol
Entropy at 298.15 K (vibrations below 60 cm^-1 counted as 60): 424.1 J/(mol K)
Rotational constants (GHz): 2.129, 0.644, 0.525

**c1ccc2c(CCCc3nnco3)ncnc2c1, C13H12N4O**

30
C13H12N4O
H -1.320 -0.210 0.711
C 2.258 1.710 0.972
N -2.707 3.054 -0.454
H 2.027 -4.230 1.135
H -4.702 3.467 -1.048
H -2.433 -0.261 -2.910
H -3.186 -0.961 -1.494
H -1.677 -1.910 0.372
C 0.376 -1.501 0.584
H 4.682 -0.567 1.741
C 3.726 -0.152 1.457
C -2.702 1.078 -1.320
C 1.209 0.862 0.718
C -2.392 -0.286 -1.819
C 1.398 -0.538 0.828
H 0.248 1.263 0.425
N 0.610 -2.792 0.692
H -0.781 -1.691 -1.896
N 2.889 -2.388 1.307
N -1.947 1.893 -0.667
C -3.845 2.821 -0.999
C 2.663 -1.047 1.196
C 3.521 1.199 1.346
H 2.117 2.778 0.886
O -3.934 1.597 -1.569
H 4.333 1.884 1.545
C -1.031 -0.782 -1.349
C 1.867 -3.163 1.052
H -0.272 -0.038 -1.593
C -0.998 -1.087 0.151

Vibrational wavenumbers, cm⁻¹: 33, 39, 46, 78, 102, 161, 172, 212, 234, 274, 288, 306, 440, 456, 469, 476, 517, 537, 580, 624, 650, 670, 679, 691, 738, 786, 797, 826, 834, 856, 876, 900, 915, 962, 971, 981, 996, 1001, 1016, 1026, 1034, 1046, 1077, 1099, 1121, 1132, 1166, 1192, 1194, 1225, 1240, 1280, 1297, 1301, 1318, 1331, 1338, 1392, 1398, 1416, 1430, 1440, 1485, 1487, 1495, 1504, 1541, 1565, 1607, 1618, 1624, 1663, 3046, 3053, 3066, 3086, 3099, 3123, 3180, 3184, 3189, 3204, 3213, 3299
Zero-point energy: 622 kJ/mol
Entropy at 298.15 K (vibrations below 60 cm^-1 counted as 60): 499.9 J/(mol K)
Rotational constants (GHz): 0.859, 0.240, 0.194

**C[C@@H](C(=O)O)c1cn[nH]c1SC[C@]1(C)Cc2nnoc2C1, C13H16N4O3S**

37
C13H16N4O3S
H -2.268 3.556 -0.045
C 1.839 -0.839 0.899
H 2.891 -0.657 2.832
H 2.144 -2.807 0.026
C 3.329 0.734 -0.019
H 2.373 -0.770 -1.255
H 1.742 0.652 2.536
H -3.797 1.543 -2.479
H -4.815 0.391 -0.479
C 2.504 -2.213 0.867
C -4.013 -0.289 -0.249
C 0.339 -0.951 1.136
N 4.573 1.598 1.557
H -3.024 0.236 -3.382
N 5.051 2.033 0.492
H -0.118 0.037 1.096
C 2.481 -0.001 2.065
C -2.083 -1.348 -0.083
C 3.503 0.780 1.316
O -0.556 2.076 -0.152
C -2.672 -0.245 -0.680
O -2.592 2.864 -0.637
H -1.046 0.315 -1.889
C -1.993 0.754 -1.571
N -4.247 -1.337 0.538
H -2.331 1.864 -3.402
H 0.143 -1.404 2.108
H 1.334 0.567 -0.735
C -2.840 1.126 -2.783
C -1.610 1.950 -0.726
C 2.160 -0.082 -0.438
H 3.584 -2.106 0.765
O 4.219 1.468 -0.644
H -2.980 -2.805 1.157
H 2.299 -2.762 1.787
S -0.458 -1.970 -0.158
N -3.066 -1.957 0.626

Vibrational wavenumbers, cm⁻¹: 21, 27, 35, 55, 64, 78, 99, 101, 143, 165, 204, 216, 226, 243, 248, 269, 284, 293, 310, 337, 361, 381, 402, 416, 497, 501, 508, 555, 578, 598, 620, 646, 677, 685, 697, 706, 723, 754, 768, 801, 822, 842, 880, 883, 919, 948, 957, 970, 977, 984, 1014, 1065, 1085, 1090, 1128, 1131, 1145, 1154, 1177, 1197, 1216, 1241, 1244, 1256, 1266, 1288, 1315, 1319, 1328, 1347, 1367, 1376, 1380, 1416, 1423, 1434, 1435, 1460, 1475, 1484, 1488, 1499, 1504, 1508, 1508, 1510, 1588, 1642, 1795, 3027, 3041, 3051, 3053, 3056, 3073, 3095, 3107, 3108, 3113, 3124, 3132, 3145, 3253, 3668, 3763
Zero-point energy: 763 kJ/mol
Entropy at 298.15 K (vibrations below 60 cm^-1 counted as 60): 608.7 J/(mol K)
Rotational constants (GHz): 0.503, 0.174, 0.145